Computed bond strengths (isolated molecules, 298.15 K, some bonds left out, from a machine-learned potential, ±2 kJ/mol)

COC(=O)C1COC(C(C)(C)C)C1:

| bond | radicals formed | bond dissociation enthalpy (kJ/mol) |
| --- | --- | --- |
| C-O | [CH3] (methyl radical) + CC(C)(C)C1CC(C([O])=O)CO1 | 364.2 |
| C-O | C[O] (methoxy radical) + CC(C)(C)C1CC([C]=O)CO1 | 418.9 |
| C-C | CO[C]=O + CC(C)(C)C1C[CH]CO1 | 382.5 |
| C-C | COC(=O)C1C[CH]OC1 + C[C](C)C (tert-butyl radical) | 350.0 |
| C-C | COC(=O)C1COC([C](C)C)C1 + [CH3] (methyl radical) | 367.2 |
| C-H | [CH2]OC(=O)C1COC(C(C)(C)C)C1 + [H] (hydrogen atom) | 416.7 |
| C-H | COC(=O)[C]1COC(C(C)(C)C)C1 + [H] (hydrogen atom) | 378.8 |
| C-H | COC(=O)C1[CH]OC(C(C)(C)C)C1 + [H] (hydrogen atom) | 388.7 |
| C-H | COC(=O)C1CO[C](C(C)(C)C)C1 + [H] (hydrogen atom) | 392.2 |
| C-H | [CH2]C(C)(C)C1CC(C(=O)OC)CO1 + [H] (hydrogen atom) | 425.6 |
| C-H | COC(=O)C1[CH]C(C(C)(C)C)OC1 + [H] (hydrogen atom) | 410.1 |

COC(=O)C1COC(C)C1:

| bond | radicals formed | bond dissociation enthalpy (kJ/mol) |
| --- | --- | --- |
| C-O | [CH3] (methyl radical) + CC1CC(C([O])=O)CO1 | 366.8 |
| C-O | C[O] (methoxy radical) + CC1CC([C]=O)CO1 | 421.3 |
| C-C | CO[C]=O + CC1C[CH]CO1 | 382.7 |
| C-C | COC(=O)C1C[CH]OC1 + [CH3] (methyl radical) | 364.9 |
| C-H | [CH2]OC(=O)C1COC(C)C1 + [H] (hydrogen atom) | 417.8 |
| C-H | COC(=O)[C]1COC(C)C1 + [H] (hydrogen atom) | 379.3 |
| C-H | COC(=O)C1[CH]OC(C)C1 + [H] (hydrogen atom) | 389.8 |
| C-H | COC(=O)C1CO[C](C)C1 + [H] (hydrogen atom) | 393.0 |
| C-H | [CH2]C1CC(C(=O)OC)CO1 + [H] (hydrogen atom) | 430.4 |
| C-H | COC(=O)C1[CH]C(C)OC1 + [H] (hydrogen atom) | 418.9 |

COC(=O)C1COC(C=O)C1:

| bond | radicals formed | bond dissociation enthalpy (kJ/mol) |
| --- | --- | --- |
| C-O | [CH3] (methyl radical) + [O]C(=O)C1COC(C=O)C1 | 370.8 |
| C-O | C[O] (methoxy radical) + O=[C]C1COC(C=O)C1 | 423.7 |
| C-C | CO[C]=O + O=CC1C[CH]CO1 | 384.1 |
| C-C | COC(=O)C1C[CH]OC1 + [CH]=O (formyl radical) | 328.0 |
| C-H | [CH2]OC(=O)C1COC(C=O)C1 + [H] (hydrogen atom) | 417.5 |
| C-H | COC(=O)[C]1COC(C=O)C1 + [H] (hydrogen atom) | 384.3 |
| C-H | COC(=O)C1[CH]OC(C=O)C1 + [H] (hydrogen atom) | 395.1 |
| C-H | COC(=O)C1CO[C](C=O)C1 + [H] (hydrogen atom) | 334.0 |
| C-H | COC(=O)C1COC([C]=O)C1 + [H] (hydrogen atom) | 375.4 |
| C-H | COC(=O)C1[CH]C(C=O)OC1 + [H] (hydrogen atom) | 416.2 |

COC(=O)C1COC(CN)C1:

| bond | radicals formed | bond dissociation enthalpy (kJ/mol) |
| --- | --- | --- |
| C-O | [CH3] (methyl radical) + NCC1CC(C([O])=O)CO1 | 366.6 |
| C-O | C[O] (methoxy radical) + NCC1CC([C]=O)CO1 | 419.9 |
| C-C | CO[C]=O + NCC1C[CH]CO1 | 383.2 |
| C-C | COC(=O)C1C[CH]OC1 + [CH2]N | 336.1 |
| C-N | [CH2]C1CC(C(=O)OC)CO1 + [NH2] (amino radical) | 366.3 |
| C-H | [CH2]OC(=O)C1COC(CN)C1 + [H] (hydrogen atom) | 416.2 |
| C-H | COC(=O)[C]1COC(CN)C1 + [H] (hydrogen atom) | 379.2 |
| C-H | COC(=O)C1[CH]OC(CN)C1 + [H] (hydrogen atom) | 394.2 |
| C-H | COC(=O)C1CO[C](CN)C1 + [H] (hydrogen atom) | 395.0 |
| C-H | COC(=O)C1COC([CH]N)C1 + [H] (hydrogen atom) | 386.7 |
| N-H | COC(=O)C1COC(C[NH])C1 + [H] (hydrogen atom) | 422.7 |
| C-H | COC(=O)C1[CH]C(CN)OC1 + [H] (hydrogen atom) | 417.3 |

COC(=O)C1COC(Cc2ccccc2)C1:

| bond | radicals formed | bond dissociation enthalpy (kJ/mol) |
| --- | --- | --- |
| C-O | [CH3] (methyl radical) + [O]C(=O)C1COC(Cc2ccccc2)C1 | 368.6 |
| C-O | C[O] (methoxy radical) + O=[C]C1COC(Cc2ccccc2)C1 | 422.8 |
| C-C | CO[C]=O + [CH]1COC(Cc2ccccc2)C1 | 385.4 |
| C-C | COC(=O)C1C[CH]OC1 + [CH2]c1ccccc1 (benzyl radical) | 316.9 |
| C-C | [CH2]C1CC(C(=O)OC)CO1 + [c]1ccccc1 (phenyl radical) | 438.8 |
| C-H | [CH2]OC(=O)C1COC(Cc2ccccc2)C1 + [H] (hydrogen atom) | 417.4 |
| C-H | COC(=O)[C]1COC(Cc2ccccc2)C1 + [H] (hydrogen atom) | 382.4 |
| C-H | COC(=O)C1[CH]OC(Cc2ccccc2)C1 + [H] (hydrogen atom) | 392.8 |
| C-H | COC(=O)C1CO[C](Cc2ccccc2)C1 + [H] (hydrogen atom) | 387.8 |
| C-H | COC(=O)C1COC([CH]c2ccccc2)C1 + [H] (hydrogen atom) | 385.8 |
| C-H | COC(=O)C1COC(Cc2[c]cccc2)C1 + [H] (hydrogen atom) | 469.4 |
| C-H | COC(=O)C1COC(Cc2c[c]ccc2)C1 + [H] (hydrogen atom) | 470.2 |
| C-H | COC(=O)C1COC(Cc2cc[c]cc2)C1 + [H] (hydrogen atom) | 471.1 |
| C-H | COC(=O)C1[CH]C(Cc2ccccc2)OC1 + [H] (hydrogen atom) | 411.6 |

COC(=O)C1COC(Cl)C1:

| bond | radicals formed | bond dissociation enthalpy (kJ/mol) |
| --- | --- | --- |
| C-O | [CH3] (methyl radical) + [O]C(=O)C1COC(Cl)C1 | 370.9 |
| C-O | C[O] (methoxy radical) + O=[C]C1COC(Cl)C1 | 422.8 |
| C-C | CO[C]=O + ClC1C[CH]CO1 | 381.3 |
| C-Cl | COC(=O)C1C[CH]OC1 + [Cl] (chlorine atom) | 351.2 |
| C-H | [CH2]OC(=O)C1COC(Cl)C1 + [H] (hydrogen atom) | 417.0 |
| C-H | COC(=O)[C]1COC(Cl)C1 + [H] (hydrogen atom) | 381.9 |
| C-H | COC(=O)C1[CH]OC(Cl)C1 + [H] (hydrogen atom) | 401.8 |
| C-H | COC(=O)C1CO[C](Cl)C1 + [H] (hydrogen atom) | 406.2 |
| C-H | COC(=O)C1[CH]C(Cl)OC1 + [H] (hydrogen atom) | 412.3 |

COC(=O)C1COC(N(C)C)C1:

| bond | radicals formed | bond dissociation enthalpy (kJ/mol) |
| --- | --- | --- |
| C-O | [CH3] (methyl radical) + CN(C)C1CC(C([O])=O)CO1 | 351.1 |
| C-O | C[O] (methoxy radical) + CN(C)C1CC([C]=O)CO1 | 423.4 |
| C-C | CO[C]=O + CN(C)C1C[CH]CO1 | 382.1 |
| C-N | COC(=O)C1C[CH]OC1 + C[N]C | 335.4 |
| C-N | C[N]C1CC(C(=O)OC)CO1 + [CH3] (methyl radical) | 334.3 |
| C-H | [CH2]OC(=O)C1COC(N(C)C)C1 + [H] (hydrogen atom) | 416.3 |
| C-H | COC(=O)[C]1COC(N(C)C)C1 + [H] (hydrogen atom) | 378.7 |
| C-H | COC(=O)C1[CH]OC(N(C)C)C1 + [H] (hydrogen atom) | 391.4 |
| C-H | COC(=O)C1CO[C](N(C)C)C1 + [H] (hydrogen atom) | 388.8 |
| C-H | [CH2]N(C)C1CC(C(=O)OC)CO1 + [H] (hydrogen atom) | 392.9 |
| C-H | COC(=O)C1[CH]C(N(C)C)OC1 + [H] (hydrogen atom) | 416.6 |

COC(=O)C1COC(NC(C)=O)C1:

| bond | radicals formed | bond dissociation enthalpy (kJ/mol) |
| --- | --- | --- |
| C-O | [CH3] (methyl radical) + CC(=O)NC1CC(C([O])=O)CO1 | 375.0 |
| C-O | C[O] (methoxy radical) + CC(=O)NC1CC([C]=O)CO1 | 428.6 |
| C-C | CO[C]=O + CC(=O)NC1C[CH]CO1 | 391.9 |
| C-N | COC(=O)C1C[CH]OC1 + CC([NH])=O | 405.8 |
| C-N | COC(=O)C1COC([NH])C1 + C[C]=O (acetyl radical) | 409.1 |
| C-C | COC(=O)C1COC(N[C]=O)C1 + [CH3] (methyl radical) | 369.9 |
| C-H | [CH2]OC(=O)C1COC(NC(C)=O)C1 + [H] (hydrogen atom) | 421.2 |
| C-H | COC(=O)[C]1COC(NC(C)=O)C1 + [H] (hydrogen atom) | 390.6 |
| C-H | COC(=O)C1[CH]OC(NC(C)=O)C1 + [H] (hydrogen atom) | 388.7 |
| C-H | COC(=O)C1CO[C](NC(C)=O)C1 + [H] (hydrogen atom) | 399.0 |
| C-H | [CH2]C(=O)NC1CC(C(=O)OC)CO1 + [H] (hydrogen atom) | 412.1 |
| C-H | COC(=O)C1[CH]C(NC(C)=O)OC1 + [H] (hydrogen atom) | 421.1 |